Isomers of C10H18BrFN6, computed (gas phase, 298.15 K, ±1.2 kJ/mol)

isomer: enthalpy above the lowest of these (kJ/mol)
CC[C@@](N)(Br)N(c1nnccc1NC)[C@@H](F)NC: 0
CC[C@@](N)(Br)N(c1nnccc1NC)[C@H](F)NC: 9